A relaxed molecule, calculated positions (Å). Atoms in the order of the SMILES, hydrogens last

N1: at (0.191, -2.040, 2.614)
C2: at (0.369, -0.981, 2.187)
C3: at (0.577, 0.346, 1.612)
C4: at (0.533, 0.289, 0.089)
C5: at (-0.808, -0.179, -0.468)
C6: at (-0.801, -0.414, -1.965)
Cl7: at (0.302, -1.753, -2.400)
N8: at (0.815, 1.616, -0.536)
O9: at (1.070, 2.495, 0.249)
H10: at (1.535, 0.734, 1.950)
H11: at (-0.191, 1.020, 1.989)
H12: at (1.319, -0.364, -0.299)
H13: at (-1.094, -1.099, 0.042)
H14: at (-1.570, 0.573, -0.241)
H15: at (-1.787, -0.702, -2.312)
H16: at (-0.463, 0.459, -2.512)

Bonds of each atom but hydrogen, with their lengths:
N1: C2 1.156
C2: N1 1.156, C3 1.461
C3: C2 1.461, C4 1.525, H10 1.087, H11 1.089
C4: C3 1.525, C5 1.526, N8 1.494, H12 1.093
C5: C4 1.526, C6 1.515, H13 1.090, H14 1.094
C6: C5 1.515, Cl7 1.789, H15 1.084, H16 1.084
Cl7: C6 1.789
N8: C4 1.494, O9 1.206
O9: N8 1.206

Double bond: N8=O9
Triple bond: N1#C2

SMILES: N#CC[C@@H](CCCl)N=O